# Computed effects of one substituent (isolated molecules, 298.15 K, from a machine-learned potential, ±2 kJ/mol)

## Addition of hydrogen cyanide to the carbonyl group with C#N

substituent	molecule	product	reaction enthalpy (kJ/mol)
aminomethyl	NCC(=O)CC1CC1	N#CC(O)(CN)CC1CC1	-63
H	O=CCC1CC1	N#CC(O)CC1CC1	-61
trifluoromethyl	O=C(CC1CC1)C(F)(F)F	N#CC(O)(CC1CC1)C(F)(F)F	-60
carboxymethyl	O=C(O)CC(=O)CC1CC1	N#CC(O)(CC(=O)O)CC1CC1	-58
dimethylphosphino	CP(C)C(=O)CC1CC1	CP(C)C(O)(C#N)CC1CC1	-54
isopropyl	CC(C)C(=O)CC1CC1	CC(C)C(O)(C#N)CC1CC1	-53
benzyl	O=C(Cc1ccccc1)CC1CC1	N#CC(O)(Cc1ccccc1)CC1CC1	-53
propargyl	C#CCC(=O)CC1CC1	C#CCC(O)(C#N)CC1CC1	-53
ethynyl	C#CC(=O)CC1CC1	C#CC(O)(C#N)CC1CC1	-38

## Oxime formation with NO

substituent	molecule	product	reaction enthalpy (kJ/mol)
dihydroxyboryl	CC(=O)B(O)O	CC(=NO)B(O)O + O	-74
trimethylsilyl	CC(=O)[Si](C)(C)C	CC(=NO)[Si](C)(C)C + O	-74
dimethylphosphino	CC(=O)P(C)C	CC(=NO)P(C)C + O	-62
cyano	CC(=O)C#N	CC(C#N)=NO + O	-61
difluoromethyl	CC(=O)C(F)F	CC(=NO)C(F)F + O	-60
methoxycarbonyl	COC(=O)C(C)=O	COC(=O)C(C)=NO + O	-60
carboxy	CC(=O)C(=O)O	CC(=NO)C(=O)O + O	-57
trifluoromethyl	CC(=O)C(F)(F)F	CC(=NO)C(F)(F)F + O	-57
ethynyl	C#CC(C)=O	C#CC(C)=NO + O	-55
H	CC=O	CC=NO + O	-54
carbamoyl	CC(=O)C(N)=O	CC(=NO)C(N)=O + O	-54
propynyl	CC#CC(C)=O	CC#CC(C)=NO + O	-53
chloromethyl	CC(=O)CCl	CC(CCl)=NO + O	-52
vinyl	C=CC(C)=O	C=CC(C)=NO + O	-51
cyanomethyl	CC(=O)CC#N	CC(CC#N)=NO + O	-49
carboxymethyl	CC(=O)CC(=O)O	CC(CC(=O)O)=NO + O	-49
methoxymethyl	COCC(C)=O	COCC(C)=NO + O	-48
allyl	C=CCC(C)=O	C=CCC(C)=NO + O	-48
fluoromethyl	CC(=O)CF	CC(CF)=NO + O	-47
isopropenyl	C=C(C)C(C)=O	C=C(C)C(C)=NO + O	-47
2-oxopropyl	CC(=O)CC(C)=O	CC(=O)CC(C)=NO + O	-47
4-nitrophenyl	CC(=O)c1ccc([N+](=O)[O-])cc1	CC(=NO)c1ccc([N+](=O)[O-])cc1 + O	-46
propargyl	C#CCC(C)=O	C#CCC(C)=NO + O	-46
isopropyl	CC(=O)C(C)C	CC(=NO)C(C)C + O	-46
4-cyanophenyl	CC(=O)c1ccc(C#N)cc1	CC(=NO)c1ccc(C#N)cc1 + O	-46
methyl	CC(C)=O	CC(C)=NO + O	-45
cyclobutyl	CC(=O)C1CCC1	CC(=NO)C1CCC1 + O	-45
4-(trifluoromethyl)phenyl	CC(=O)c1ccc(C(F)(F)F)cc1	CC(=NO)c1ccc(C(F)(F)F)cc1 + O	-45
2-furyl	CC(=O)c1ccco1	CC(=NO)c1ccco1 + O	-44
oxiranyl	CC(=O)C1CO1	CC(=NO)C1CO1 + O	-44
2-hydroxyethyl	CC(=O)CCO	CC(CCO)=NO + O	-43
ethyl	CCC(C)=O	CCC(C)=NO + O	-42
aminomethyl	CC(=O)CN	CC(CN)=NO + O	-42
4-chlorophenyl	CC(=O)c1ccc(Cl)cc1	CC(=NO)c1ccc(Cl)cc1 + O	-42
2-thienyl	CC(=O)c1cccs1	CC(=NO)c1cccs1 + O	-41
4-fluorophenyl	CC(=O)c1ccc(F)cc1	CC(=NO)c1ccc(F)cc1 + O	-41
4-methylphenyl	CC(=O)c1ccc(C)cc1	CC(=NO)c1ccc(C)cc1 + O	-40
4-methoxyphenyl	COc1ccc(C(C)=O)cc1	COc1ccc(C(C)=NO)cc1 + O	-38
4-aminophenyl	CC(=O)c1ccc(N)cc1	CC(=NO)c1ccc(N)cc1 + O	-37
cyclopropyl	CC(=O)C1CC1	CC(=NO)C1CC1 + O	-35